Conformers (calculated, gas phase, atoms numbered as in the SMILES, hydrogens last, from a machine-learned potential, ±0.004 eV)

[C-]#[N+]CSC

conformer	shape	relative energy (eV)
1	N2-C3-S4-C5 -62°	0.000
2	N2-C3-S4-C5 -180°	0.119

BrC[SiH2]Br

conformer	shape	relative energy (eV)
1	Br1-C2-Si3-Br4 -180°	0.000
2	Br1-C2-Si3-Br4 68°	0.059

BrC[SiH2]C1CCC1

conformer	shape	relative energy (eV)
1	Br1-C2-Si3-C4 -62°; C2-Si3-C4-C5 -62°	0.000
2	Br1-C2-Si3-C4 62°; C2-Si3-C4-C5 68°	0.006
3	Br1-C2-Si3-C4 -178°; C2-Si3-C4-C5 66°	0.030
4	Br1-C2-Si3-C4 -180°; C2-Si3-C4-C5 50°	0.031
5	Br1-C2-Si3-C4 180°; C2-Si3-C4-C5 -72°	0.032

BrC[SiH2][C@H]1CO1

conformer	shape	relative energy (eV)
1	Br1-C2-Si3-C4 -64°; C2-Si3-C4-C5 -134°	0.000
2	Br1-C2-Si3-C4 180°; C2-Si3-C4-C5 -131°	0.021
3	Br1-C2-Si3-C4 -60°; C2-Si3-C4-C5 102°	0.024
4	Br1-C2-Si3-C4 -179°; C2-Si3-C4-C5 97°	0.054
5	Br1-C2-Si3-C4 63°; C2-Si3-C4-C5 -150°	0.077

Br[SiH2]Cc1ccccc1

conformer	shape	relative energy (eV)
1	Br1-Si2-C3-C4 -180°; Si2-C3-C4-C5 -89°	0.000
2	Br1-Si2-C3-C4 -67°; Si2-C3-C4-C5 -87°	0.015

C#CCC[SiH2]C

conformer	shape	relative energy (eV)
1	C2-C3-C4-Si5 180°; C3-C4-Si5-C6 -180°	0.000
2	C2-C3-C4-Si5 -57°; C3-C4-Si5-C6 -44°	0.000
3	C2-C3-C4-Si5 180°; C3-C4-Si5-C6 62°	0.003
4	C2-C3-C4-Si5 -69°; C3-C4-Si5-C6 72°	0.006
5	C2-C3-C4-Si5 -63°; C3-C4-Si5-C6 -171°	0.016